Bond dissociation enthalpy by substituent (computed, isolated molecules, 298.15 K, machine-learned potential, ±3 kJ/mol)

| substituent | molecule | product | bond dissociation enthalpy (kJ/mol) |
| --- | --- | --- | --- |
| isopropenyl | C=C(C)CC(C)OC(=O)Cc1ccc(Cl)cc1 | C=C(C)[CH]C(C)OC(=O)Cc1ccc(Cl)cc1 + [H] | 377.1 |
| dimethylamino | CC(CN(C)C)OC(=O)Cc1ccc(Cl)cc1 | CC([CH]N(C)C)OC(=O)Cc1ccc(Cl)cc1 + [H] | 381.4 |
| bromo | CC(CBr)OC(=O)Cc1ccc(Cl)cc1 | CC([CH]Br)OC(=O)Cc1ccc(Cl)cc1 + [H] | 414.7 |
| H | CC(C)OC(=O)Cc1ccc(Cl)cc1 | [CH2]C(C)OC(=O)Cc1ccc(Cl)cc1 + [H] | 431.1 |
| trifluoromethyl | CC(CC(F)(F)F)OC(=O)Cc1ccc(Cl)cc1 | CC([CH]C(F)(F)F)OC(=O)Cc1ccc(Cl)cc1 + [H] | 432.4 |

| substituent | molecule | product | bond dissociation enthalpy (kJ/mol) |
| --- | --- | --- | --- |
| amino | NCN1CCN(N)CC1 | NCN1[CH]CN(N)CC1 + [H] | 386.3 |
| hydroxy | NCN1CCN(O)CC1 | NCN1[CH]CN(O)CC1 + [H] | 389.1 |
| formyl | NCN1CCN(C=O)CC1 | NCN1[CH]CN(C=O)CC1 + [H] | 389.3 |
| methylthio | CSN1CCN(CN)CC1 | CSN1C[CH]N(CN)CC1 + [H] | 390.7 |
| benzyl | NCN1CCN(Cc2ccccc2)CC1 | NCN1[CH]CN(Cc2ccccc2)CC1 + [H] | 390.9 |

| substituent | molecule | product | bond dissociation enthalpy (kJ/mol) |
| --- | --- | --- | --- |
| 4-chlorophenyl | CC(=O)NCSC(=O)Cc1ccc(Cl)cc1 | CC(=O)NCS[C]=O + [CH2]c1ccc(Cl)cc1 | 302.0 |
| nitro | CC(=O)NCSC(=O)C[N+](=O)[O-] | CC(=O)NCS[C]=O + [CH2][N+](=O)[O-] | 329.9 |
| oxiranyl | CC(=O)NCSC(=O)CC1CO1 | CC(=O)NCS[C]=O + [CH2]C1CO1 | 340.8 |
| acetoxy | CC(=O)NCSC(=O)COC(C)=O | CC(=O)NCS[C]=O + [CH2]OC(C)=O | 345.0 |
| dihydroxyboryl | CC(=O)NCSC(=O)CB(O)O | CC(=O)NCS[C]=O + [CH2]B(O)O | 355.7 |